# Computed bond dissociation enthalpies (gas phase, 298.15 K, machine-learned potential, ±0.5 kcal/mol)

## CC(CCC#N)N(C)C

bond,radicals formed,bond dissociation enthalpy (kcal/mol)
C-N,C[N]C(C)CCC#N + [CH3],76.8
C-N,C[CH]CCC#N + C[N]C,78.7
C-C,[CH3] + CN(C)[CH]CCC#N,81.6
C-C,C[CH]N(C)C + [CH2]CC#N,83.2
C-C,[CH2]C(C)N(C)C + [CH2]C#N,84.7
C-H,C[C](CCC#N)N(C)C + [H],92.4
C-H,CC(C[CH]C#N)N(C)C + [H],93.2
C-H,[CH2]N(C)C(C)CCC#N + [H],93.3
C-H,CC([CH]CC#N)N(C)C + [H],100.5
C-H,[CH2]C(CCC#N)N(C)C + [H],102.1
C-C,[CH2]CC(C)N(C)C + [C]#N,122.5

## CC(CCC#N)N=[N+]=[N-]

bond,radicals formed,bond dissociation enthalpy (kcal/mol)
C-N,C[CH]CCC#N + [N]=[N+]=[N-],73.7
C-C,C[CH]N=[N+]=[N-] + [CH2]CC#N,82.9
C-C,[CH3] + N#CCC[CH]N=[N+]=[N-],83.3
C-C,[CH2]C(C)N=[N+]=[N-] + [CH2]C#N,85.1
C-H,C[C](CCC#N)N=[N+]=[N-] + [H],90.5
C-H,CC(C[CH]C#N)N=[N+]=[N-] + [H],94.1
C-H,CC([CH]CC#N)N=[N+]=[N-] + [H],102.2
C-H,[CH2]C(CCC#N)N=[N+]=[N-] + [H],103.0
C-C,[CH2]CC(C)N=[N+]=[N-] + [C]#N,121.7

## CC(CCC#N)OP(=O)(O)O

bond,radicals formed,bond dissociation enthalpy (kcal/mol)
C-C,[CH2]C(C)OP(=O)(O)O + [CH2]C#N,88.6
C-C,[CH3] + N#CCC[CH]OP(=O)(O)O,91.2
C-H,CC(C[CH]C#N)OP(=O)(O)O + [H],94.4
C-C,C[CH]OP(=O)(O)O + [CH2]CC#N,95.0
C-H,C[C](CCC#N)OP(=O)(O)O + [H],98.2
C-O,C[CH]CCC#N + [O]P(=O)(O)O,99.0
C-H,CC([CH]CC#N)OP(=O)(O)O + [H],100.9
C-H,[CH2]C(CCC#N)OP(=O)(O)O + [H],104.0
O-H,CC(CCC#N)OP([O])(=O)O + [H],115.0
O-P,CC([O])CCC#N + O=[P](O)O,117.5
O-P,CC(CCC#N)O[P](=O)O + [OH],124.1
C-C,[CH2]CC(C)OP(=O)(O)O + [C]#N,124.6

## CC(CCC#N)S(C)(=O)=O

bond,radicals formed,bond dissociation enthalpy (kcal/mol)
C-S,C[CH]CCC#N + C[S](=O)=O,71.4
C-S,CC(CCC#N)[S](=O)=O + [CH3],71.7
C-C,[CH2]C(C)S(C)(=O)=O + [CH2]C#N,82.5
C-C,[CH3] + CS(=O)(=O)[CH]CCC#N,91.0
C-C,C[CH]S(C)(=O)=O + [CH2]CC#N,91.0
C-H,CC(C[CH]C#N)S(C)(=O)=O + [H],93.4
C-H,C[C](CCC#N)S(C)(=O)=O + [H],96.4
C-H,CC([CH]CC#N)S(C)(=O)=O + [H],98.9
C-H,[CH2]C(CCC#N)S(C)(=O)=O + [H],101.4
C-H,[CH2]S(=O)(=O)C(C)CCC#N + [H],104.4
C-C,[CH2]CC(C)S(C)(=O)=O + [C]#N,121.5